## Conformers (calculated, isolated molecules, atoms numbered as in the SMILES, hydrogens last, machine-learned potential, ±0.4 kJ/mol)

### C[C@@H]1CC[C@H]2CC[C@@H](CCc3ccnnc3)C[C@@H]2C1

conformer: shape, energy above the lowest (kJ/mol)
1: C7-C8-C9-C10 -175°; C8-C9-C10-C11 61°; C9-C10-C11-C12 69°; C1 on C2 equatorial; C6 on C5 equatorial; C17 on C18 equatorial; C4 on C5 equatorial; C9 on C8 axial; C19 on C18 equatorial, 0.00
2: C7-C8-C9-C10 -61°; C8-C9-C10-C11 -56°; C9-C10-C11-C12 111°; C1 on C2 equatorial; C6 on C5 equatorial; C17 on C18 equatorial; C4 on C5 equatorial; C9 on C8 axial; C19 on C18 equatorial, 0.12
3: C7-C8-C9-C10 -62°; C8-C9-C10-C11 -61°; C9-C10-C11-C12 -69°; C1 on C2 equatorial; C6 on C5 equatorial; C17 on C18 equatorial; C4 on C5 equatorial; C9 on C8 axial; C19 on C18 equatorial, 0.25
4: C7-C8-C9-C10 180°; C8-C9-C10-C11 -84°; C9-C10-C11-C12 125°; C1 on C2 equatorial; C6 on C5 equatorial; C17 on C18 equatorial; C4 on C5 equatorial; C9 on C8 axial; C19 on C18 equatorial, 0.38
5: C7-C8-C9-C10 -177°; C8-C9-C10-C11 172°; C9-C10-C11-C12 7°; C1 on C2 equatorial; C6 on C5 equatorial; C17 on C18 equatorial; C4 on C5 equatorial; C9 on C8 axial; C19 on C18 equatorial, 3.30

### C[C@@H]1CC[C@H]2CC[C@H]21

1: differs in other angles, 0.00
2: differs in other angles, 7.53